# Conformers of Cc1ccc(/C=N\O)c(S)c1 (computed, isolated molecules, atoms numbered as in the SMILES, hydrogens last, machine-learned potential, ±0.004 eV)

conformer,shape,energy above the lowest (eV)
1,C4-C5-C6-N7 -41°; C6-N7-O8-H18 -177°; C5-C9-S10-H19 -39°,0.000
2,C4-C5-C6-N7 -33°; C6-N7-O8-H18 -176°; C5-C9-S10-H19 166°,0.003